Calculated bonds broken and formed (isolated molecules, 298.15 K, bond dissociation enthalpies in kcal/mol, ±0.6 kcal/mol):

CC(C)(CN)CCc1ccccc1 + Cl (hydrogen chloride) → ClCCc1ccccc1 + CC(C)CN; broken C-C in CC(C)(CN)CCc1ccccc1 87.1, Cl-H in Cl (hydrogen chloride) 103.0; formed C-Cl in ClCCc1ccccc1 85.5, C-H in CC(C)CN 97.1; ΔH 190.1 - 182.6 = 7.5 kcal/mol